Computed isomers of C7H10O3 (isolated molecules, 298.15 K, ±0.2 kcal/mol)

isomer: ΔH relative to the lowest isomer listed (kcal/mol)
CC(=O)[C@@H]1CO[C@@H](C=O)C1: 0.8
CC(=O)[C@@H]1CO[C@H](C=O)C1: 0.0